Proton affinities (computed, isolated molecules, 298.15 K, from a machine-learned potential, ±0.6 kcal/mol):

COc1ccc(C(O)C(O)CCCO)cc1

ion formed	atom	proton affinity (kcal/mol)
COc1ccc(C(O)C([OH2+])CCCO)cc1	O	219.4
COc1ccc(C([OH2+])C(O)CCCO)cc1	O	213.8
C[OH+]c1ccc(C(O)C(O)CCCO)cc1	O	191.7

C=CC(NC(=O)c1ccccc1)OC(C)=O

ion formed	atom	proton affinity (kcal/mol)
C=CC(NC(=[OH+])c1ccccc1)OC(C)=O	O	224.4